## Effects of one substituent, computed (gas phase, 298.15 K, from a machine-learned potential, ±0.4 kcal/mol)

### Bond dissociation enthalpy

| substituent | molecule | product | bond dissociation enthalpy (kcal/mol) |
| --- | --- | --- | --- |
| vinyl | C=CCCC=C | C=C[CH]CC=C + [H] | 85.5 |
| 4-cyanophenyl | C=CCCc1ccc(C#N)cc1 | C=CC[CH]c1ccc(C#N)cc1 + [H] | 87.3 |
| cyano | C=CCCC#N | C=CC[CH]C#N + [H] | 93.3 |
| mercapto | C=CCCS | C=CC[CH]S + [H] | 93.6 |
| carboxy | C=CCCC(=O)O | C=CC[CH]C(=O)O + [H] | 94.5 |
| methoxy | C=CCCOC | C=CC[CH]OC + [H] | 95.2 |
| chloromethyl | C=CCCCCl | C=CC[CH]CCl + [H] | 98.5 |
| ethyl | C=CCCCC | C=CC[CH]CC + [H] | 99.3 |
| isopropyl | C=CCCC(C)C | C=CC[CH]C(C)C + [H] | 99.4 |
| allyl | C=CCCCC=C | C=CC[CH]CC=C + [H] | 99.5 |
| carboxymethyl | C=CCCCC(=O)O | C=CC[CH]CC(=O)O + [H] | 100.0 |
| H | C=CCC (1-butene) | [CH2]CC=C + [H] | 101.6 |

| substituent | molecule | product | bond dissociation enthalpy (kcal/mol) |
| --- | --- | --- | --- |
| amino | NCC(N)CS | N[CH]C(N)CS + [H] | 91.8 |
| mercapto | NC(CS)CS | NC([CH]S)CS + [H] | 92.3 |
| hydroxy | NC(CO)CS | NC([CH]O)CS + [H] | 94.1 |
| methoxy | COCC(N)CS | CO[CH]C(N)CS + [H] | 95.9 |
| carboxy | NC(CS)CC(=O)O | NC([CH]C(=O)O)CS + [H] | 96.7 |
| nitro | NC(CS)C[N+](=O)[O-] | NC([CH][N+](=O)[O-])CS + [H] | 96.8 |
| cyclopropyl | NC(CS)CC1CC1 | NC([CH]C1CC1)CS + [H] | 97.3 |
| tert-butyl | CC(C)(C)CC(N)CS | CC(C)(C)[CH]C(N)CS + [H] | 97.6 |
| methyl | CCC(N)CS | C[CH]C(N)CS + [H] | 98.7 |
| ethyl | CCCC(N)CS | CC[CH]C(N)CS + [H] | 99.6 |
| benzyl | NC(CS)CCc1ccccc1 | NC([CH]Cc1ccccc1)CS + [H] | 99.6 |
| fluoro | NC(CF)CS | NC([CH]F)CS + [H] | 100.5 |

### Deprotonation enthalpy

| substituent | molecule | product | deprotonation enthalpy (kcal/mol) |
| --- | --- | --- | --- |
| nitro | O=C(NC[N+](=O)[O-])OCS | O=C(N[CH-][N+](=O)[O-])OCS | 343.5 |
| formyl | O=CCNC(=O)OCS | O=C[CH-]NC(=O)OCS | 348.1 |
| acetyl | CC(=O)CNC(=O)OCS | CC(=O)[CH-]NC(=O)OCS | 350.9 |
| carboxy | O=C(O)CNC(=O)OCS | O=C(O)[CH-]NC(=O)OCS | 354.8 |
| methoxycarbonyl | COC(=O)CNC(=O)OCS | COC(=O)[CH-]NC(=O)OCS | 358.1 |
| methylsulfonyl | CS(=O)(=O)CNC(=O)OCS | CS(=O)(=O)[CH-]NC(=O)OCS | 358.2 |
| cyano | N#CCNC(=O)OCS | N#C[CH-]NC(=O)OCS | 359.7 |
| carbamoyl | NC(=O)CNC(=O)OCS | NC(=O)[CH-]NC(=O)OCS | 360.7 |